Proton affinities (calculated, isolated molecules, 298.15 K, from a machine-learned potential, ±1.9 kJ/mol)

O=C(O)CC1COCO1:

ion formed,atom,proton affinity (kJ/mol)
OC(=[OH+])CC1COCO1,O,853
O=C(O)CC1COC[OH+]1,O,845

OB(O)C1COCO1:

ion formed,atom,proton affinity (kJ/mol)
OB(O)C1COC[OH+]1,O,826
OB(O)C1C[OH+]CO1,O,803
OB([OH2+])C1COCO1,O,728

OC1COCO1:

ion formed,atom,proton affinity (kJ/mol)
OC1C[OH+]CO1,O,785
OC1COC[OH+]1,O,784

OCC1COCO1:

ion formed,atom,proton affinity (kJ/mol)
OCC1C[OH+]CO1,O,826
OCC1COC[OH+]1,O,822